**Geometry, computed (isolated molecules, Å, at the energy minimum)**

24
C10H9F3OS
C 0.474 2.214 -1.734
C -1.499 -1.318 0.903
H 0.264 0.461 -2.894
C 2.133 -1.085 1.833
H 1.807 0.960 0.356
S -0.324 -2.916 2.511
C 0.242 3.146 -2.863
H -2.513 -3.965 2.699
C 0.446 0.891 -1.921
F -0.824 3.932 -2.643
H 0.658 2.686 -0.782
C -2.490 -2.236 1.340
H 2.235 -1.917 2.515
C -1.992 -3.158 2.214
C 0.967 -0.794 1.242
H 0.055 1.053 0.642
H -3.519 -2.214 1.019
F 0.033 2.518 -4.026
F 1.284 3.973 -3.044
O 0.627 -0.061 -0.995
H -1.687 -0.526 0.194
C -0.263 -1.553 1.455
H 3.012 -0.486 1.644
C 0.874 0.395 0.336

Structure: C=C(CO/C=C/C(F)(F)F)c1cccs1

28
C9H16O2S
H -2.125 -0.587 0.708
H -0.025 -1.294 1.660
C 2.784 -1.483 2.049
H -0.223 -2.756 -0.226
S -0.353 1.008 1.122
C 0.601 -0.545 1.171
C -2.602 1.104 -0.447
H -3.521 0.647 -0.795
H -0.245 2.327 -2.607
H 0.720 -2.397 -1.774
C -1.828 0.407 0.390
C -1.164 1.823 -2.923
C 1.840 -0.289 2.027
H 1.599 -0.347 -0.777
H 1.520 -0.052 3.042
C 0.458 -2.110 -0.767
H -1.116 0.779 -2.601
H 2.384 0.577 1.640
H -1.244 1.863 -4.005
C -2.306 2.470 -0.983
H 3.583 -1.301 2.765
C 0.936 -0.994 -0.213
H -3.084 3.171 -0.686
H 3.242 -1.619 1.066
O 2.141 -2.678 2.462
H 1.678 -3.036 1.701
O -2.300 2.479 -2.400
H -1.347 2.834 -0.597

Structure: C=C[C@@H](CCO)S/C=C\COC

27
C11H14N2
H 0.824 -0.053 -2.965
C 0.429 0.913 -1.200
H -0.469 2.170 -2.728
C -0.402 -2.028 0.318
N 1.265 0.098 -2.067
H 1.823 -0.067 1.828
H 2.149 0.563 -2.244
C 1.275 3.083 -2.060
H -0.567 2.849 -1.105
C 1.093 1.065 0.162
C 0.074 2.293 -1.791
H 0.471 1.714 0.783
N 2.256 3.660 -2.266
H 1.971 -0.894 0.281
C -0.798 -0.607 2.210
C -2.017 -1.236 2.434
H 2.053 1.573 0.032
C -1.621 -2.662 0.539
C 0.024 -0.992 1.150
H -0.476 0.190 2.869
C 1.315 -0.267 0.883
H -0.517 0.384 -1.069
C -2.433 -2.266 1.596
H -2.638 -0.927 3.263
H -3.379 -2.759 1.769
H 0.228 -2.329 -0.509
H -1.935 -3.465 -0.113

Structure: N#CC[C@@H](N)CCc1ccccc1

19
C6H11ClO
H -1.957 0.608 -0.818
H 3.160 0.794 0.621
H -1.515 0.287 1.718
Cl -0.082 2.376 0.445
H -2.559 -2.263 0.210
H -3.390 -1.409 -1.189
C 0.377 0.661 0.783
C 1.310 0.152 -0.300
C 2.646 0.875 -0.337
H 2.511 1.932 -0.558
C -1.686 -0.313 -0.315
H 3.292 0.448 -1.102
H 0.902 0.709 1.736
H 1.462 -0.914 -0.112
H 0.807 0.223 -1.265
H -0.600 -1.163 1.289
C -0.890 -0.166 0.947
O -1.264 -1.352 -1.209
C -2.524 -1.487 -0.545

Structure: CC[C@@H](Cl)C[C@@H]1CO1

18
C7H8FNO
C 1.460 -0.913 1.631
N -2.323 -1.908 -2.201
C -1.293 0.558 0.036
H 0.677 -1.204 2.354
H -2.810 1.085 -1.377
C 1.090 0.234 0.712
H 3.154 0.768 0.363
H 0.876 1.097 1.351
C 2.248 0.572 -0.206
C -2.549 0.245 -0.731
C -0.153 -0.122 -0.051
H -3.386 0.108 -0.045
H -0.085 -0.980 -0.714
O 2.517 -1.491 1.591
H -1.357 1.425 0.683
F 1.930 1.713 -0.925
H 2.439 -0.234 -0.913
C -2.435 -0.954 -1.558

Structure: N#CC/C=C/[C@@H](C=O)CF